**Computed vibrations (isolated molecules, harmonic)**

**C=C[C@H](S)S/C=C\SC, C6H10S3**

Harmonic vibrations (cm^-1): 23, 40, 63, 90, 124, 151, 166, 198, 226, 273, 284, 295, 398, 440, 570, 625, 673, 700, 711, 749, 805, 844, 920, 934, 937, 974, 978, 1003, 1005, 1150, 1188, 1216, 1276, 1317, 1332, 1363, 1454, 1480, 1492, 1584, 1679, 2691, 3053, 3083, 3142, 3146, 3154, 3159, 3162, 3187, 3239
Zero-point energy: 375 kJ/mol
Entropy at 298.15 K (vibrations below 60 cm^-1 counted as 60): 466.0 J/(mol K)
Rotational constants (GHz): 1.519, 0.566, 0.546

**O=[N+]([O-])[C@H]1CCC[C@H](c2ccccc2)N1, C11H14N2O2**

Harmonic vibrations (cm^-1): 30, 31, 61, 99, 128, 174, 263, 280, 300, 332, 386, 411, 429, 496, 512, 537, 554, 575, 627, 642, 712, 754, 770, 790, 822, 850, 862, 865, 896, 926, 938, 954, 991, 1007, 1017, 1029, 1050, 1080, 1085, 1104, 1122, 1170, 1175, 1196, 1227, 1233, 1244, 1296, 1309, 1328, 1340, 1351, 1369, 1378, 1391, 1397, 1406, 1415, 1479, 1490, 1490, 1505, 1518, 1533, 1603, 1634, 1654, 2988, 3030, 3039, 3064, 3092, 3096, 3098, 3140, 3172, 3180, 3190, 3198, 3208, 3553
Zero-point energy: 638 kJ/mol
Entropy at 298.15 K (vibrations below 60 cm^-1 counted as 60): 468.2 J/(mol K)
Rotational constants (GHz): 1.398, 0.337, 0.313

**C#CC1CCN(C(C)=O)CC1, C9H13NO**

Harmonic vibrations (cm^-1): 30, 95, 108, 114, 196, 215, 274, 339, 352, 418, 426, 458, 514, 553, 596, 600, 649, 652, 660, 724, 815, 822, 904, 914, 973, 1003, 1023, 1050, 1055, 1069, 1109, 1139, 1175, 1217, 1246, 1285, 1306, 1337, 1353, 1363, 1386, 1388, 1395, 1417, 1473, 1479, 1484, 1491, 1495, 1500, 1519, 1720, 2167, 3035, 3041, 3043, 3048, 3050, 3058, 3098, 3103, 3121, 3150, 3154, 3173, 3460
Zero-point energy: 542 kJ/mol
Entropy at 298.15 K (vibrations below 60 cm^-1 counted as 60): 423.9 J/(mol K)
Rotational constants (GHz): 2.406, 0.715, 0.642

**O/N=C\[C@H]1CCC[C@H](O)C1, C7H13NO2**

Harmonic vibrations (cm^-1): 60, 87, 163, 180, 227, 282, 290, 345, 380, 409, 438, 466, 499, 573, 673, 718, 809, 838, 873, 874, 911, 914, 930, 985, 1016, 1053, 1074, 1111, 1130, 1139, 1162, 1212, 1249, 1275, 1296, 1303, 1331, 1340, 1365, 1375, 1384, 1394, 1399, 1411, 1440, 1479, 1487, 1495, 1506, 1705, 3003, 3007, 3025, 3038, 3048, 3063, 3073, 3081, 3091, 3099, 3156, 3834, 3844
Zero-point energy: 529 kJ/mol
Entropy at 298.15 K (vibrations below 60 cm^-1 counted as 60): 405.9 J/(mol K)
Rotational constants (GHz): 2.274, 0.905, 0.743

**O/N=C\[C@H]1CCC[C@@H](O)C1, C7H13NO2**

Harmonic vibrations (cm^-1): 50, 104, 158, 172, 233, 281, 300, 354, 390, 407, 414, 449, 477, 541, 593, 704, 810, 859, 883, 888, 913, 933, 957, 969, 1042, 1079, 1088, 1110, 1125, 1146, 1164, 1222, 1264, 1268, 1296, 1308, 1318, 1337, 1355, 1364, 1377, 1384, 1401, 1411, 1446, 1488, 1493, 1498, 1512, 1706, 2977, 3016, 3026, 3028, 3036, 3047, 3076, 3082, 3086, 3096, 3160, 3836, 3848
Zero-point energy: 528 kJ/mol
Entropy at 298.15 K (vibrations below 60 cm^-1 counted as 60): 406.6 J/(mol K)
Rotational constants (GHz): 2.120, 0.850, 0.668

**Nc1ccc([C@H](O)/C=C/CO)cc1, C10H13NO2**

Harmonic vibrations (cm^-1): 27, 41, 62, 116, 122, 184, 216, 246, 286, 287, 301, 317, 370, 392, 411, 421, 478, 556, 572, 620, 642, 692, 745, 773, 830, 834, 847, 874, 939, 956, 977, 985, 1006, 1033, 1050, 1091, 1116, 1139, 1145, 1194, 1202, 1224, 1237, 1287, 1308, 1319, 1322, 1355, 1365, 1375, 1412, 1426, 1474, 1516, 1557, 1634, 1656, 1674, 1722, 2983, 3017, 3092, 3146, 3166, 3170, 3182, 3187, 3190, 3571, 3675, 3837, 3840
Zero-point energy: 568 kJ/mol
Entropy at 298.15 K (vibrations below 60 cm^-1 counted as 60): 476.4 J/(mol K)
Rotational constants (GHz): 1.975, 0.319, 0.301